# Tautomers (computed, isolated molecules, 298.15 K, from a machine-learned potential, ±0.02 eV)

tautomer A: tautomer B; ΔH (A to B) (eV); ΔG (A to B) (eV); B at equilibrium (%)
OCC=C1C=CC=CN1: OCCc1ccccn1 (2-(2-hydroxyethyl)pyridine); -0.903; -0.889; >99
COC(O)=C1CC(N)OC1=O: COC(=O)C1CC(N)OC1=O; -0.490; -0.491; >99
COC(=O)C1=C(O)OC(N)C1: COC(=O)C1CC(N)OC1=O; -0.419; -0.417; >99
COC(O)=C1CCN(OC)CC1: COC(=O)C1CCN(OC)CC1; -1.204; -1.186; >99